**Proton affinities of CCOC(=O)C(O)O (computed, isolated molecules, 298.15 K, ±0.02 eV)**

{"ion_formed": "CCOC(=[OH+])C(O)O", "atom": "O", "proton_affinity_ev": 8.641}
{"ion_formed": "CC[OH+]C(=O)C(O)O", "atom": "O", "proton_affinity_ev": 7.879}